# Calculated conformers (gas phase, atoms numbered as in the SMILES, hydrogens last, from a machine-learned potential, ±0.1 kcal/mol)

## C#Cn1c(C#N)ccc1OCOB(O)[C@H]1CSC[C@H]1C=C

{"conformer": "1", "shape": "C8-C9-O10-C11 40°; C9-O10-C11-O12 68°; O10-C11-O12-B13 -111°; C11-O12-B13-O14 -14°; O12-B13-O14-H27 -179°", "energy_above_the_lowest_kcal_per_mol": 0.00}
{"conformer": "2", "shape": "C8-C9-O10-C11 -80°; C9-O10-C11-O12 -58°; O10-C11-O12-B13 -90°; C11-O12-B13-O14 -6°; O12-B13-O14-H27 -180°", "energy_above_the_lowest_kcal_per_mol": 0.26}
{"conformer": "3", "shape": "C8-C9-O10-C11 11°; C9-O10-C11-O12 -70°; O10-C11-O12-B13 -61°; C11-O12-B13-O14 14°; O12-B13-O14-H27 8°", "energy_above_the_lowest_kcal_per_mol": 0.37}
{"conformer": "4", "shape": "C8-C9-O10-C11 7°; C9-O10-C11-O12 70°; O10-C11-O12-B13 -135°; C11-O12-B13-O14 -7°; O12-B13-O14-H27 178°", "energy_above_the_lowest_kcal_per_mol": 0.45}
{"conformer": "5", "shape": "C8-C9-O10-C11 82°; C9-O10-C11-O12 75°; O10-C11-O12-B13 70°; C11-O12-B13-O14 -11°; O12-B13-O14-H27 -13°", "energy_above_the_lowest_kcal_per_mol": 0.90}

## C[Si](C)(C)[C@H]1CCC=C[C@H]1CC(=O)O

{"conformer": "1", "shape": "C1-Si2-C5-C6 73°; C9-C10-C11-C12 -62°; C10-C11-C12-O13 -23°; C11-C12-O14-H34 177°", "energy_above_the_lowest_kcal_per_mol": 0.00}
{"conformer": "2", "shape": "C1-Si2-C5-C6 154°; C9-C10-C11-C12 -170°; C10-C11-C12-O13 12°; C11-C12-O14-H34 -179°", "energy_above_the_lowest_kcal_per_mol": 0.28}
{"conformer": "3", "shape": "C1-Si2-C5-C6 -170°; C9-C10-C11-C12 -53°; C10-C11-C12-O13 126°; C11-C12-O14-H34 -179°", "energy_above_the_lowest_kcal_per_mol": 0.61}
{"conformer": "4", "shape": "C1-Si2-C5-C6 38°; C9-C10-C11-C12 -68°; C10-C11-C12-O13 -11°; C11-C12-O14-H34 178°", "energy_above_the_lowest_kcal_per_mol": 1.04}

## C[Si](C)(C)[C@H]1CCC=C[C@@H]1CC(=O)O

{"conformer": "1", "shape": "C1-Si2-C5-C6 -84°; C9-C10-C11-C12 165°; C10-C11-C12-O13 -19°; C11-C12-O14-H34 178°", "energy_above_the_lowest_kcal_per_mol": 0.00}
{"conformer": "2", "shape": "C1-Si2-C5-C6 157°; C9-C10-C11-C12 172°; C10-C11-C12-O13 113°; C11-C12-O14-H34 178°", "energy_above_the_lowest_kcal_per_mol": 0.51}
{"conformer": "3", "shape": "C1-Si2-C5-C6 159°; C9-C10-C11-C12 63°; C10-C11-C12-O13 17°; C11-C12-O14-H34 -178°", "energy_above_the_lowest_kcal_per_mol": 0.72}
{"conformer": "4", "shape": "C1-Si2-C5-C6 -54°; C9-C10-C11-C12 69°; C10-C11-C12-O13 17°; C11-C12-O14-H34 -178°", "energy_above_the_lowest_kcal_per_mol": 0.93}

## O=C(/C=C(/O)[N+](=O)[O-])C[SiH3]

{"conformer": "1", "shape": "O1-C2-C3-C4 79°; C3-C4-O5-H12 177°; C3-C4-N6-O7 -174°; O1-C2-C9-Si10 -103°; hydrogen bond O5-H···O7 1.92 Å", "energy_above_the_lowest_kcal_per_mol": 0.00}
{"conformer": "2", "shape": "O1-C2-C3-C4 106°; C3-C4-O5-H12 178°; C3-C4-N6-O7 -180°; O1-C2-C9-Si10 88°; hydrogen bond O5-H···O7 1.92 Å", "energy_above_the_lowest_kcal_per_mol": 0.12}
{"conformer": "3", "shape": "O1-C2-C3-C4 -108°; C3-C4-O5-H12 -179°; C3-C4-N6-O7 -180°; O1-C2-C9-Si10 27°; hydrogen bond O5-H···O7 1.92 Å", "energy_above_the_lowest_kcal_per_mol": 0.59}